Electron affinities of radicals (calculated, gas phase, 298.15 K, machine-learned potential, ±0.5 kcal/mol):

radical: anion | electron affinity (kcal/mol)
O=C([CH]Br)c1cccc(Cc2ccccc2)c1: O=C([CH-]Br)c1cccc(Cc2ccccc2)c1 | 55.2
O=C([CH]Br)c1cccc(CO)c1: O=C([CH-]Br)c1cccc(CO)c1 | 57.2
[O]Cc1cccc(C(=O)CBr)c1: O=C(CBr)c1cccc(C[O-])c1 | 58.0